Calculated positions (bohr), relaxed molecules. Atoms in no particular order

atom x y z
C1 2.213 0.225 0.569
H2 7.285 4.049 -2.994
H3 -7.473 -3.717 -0.652
C4 -3.038 2.960 0.469
C5 -0.712 3.966 0.548
C6 -7.270 -0.240 3.543
C7 -5.926 -4.379 0.530
C8 4.510 -0.905 -0.065
H9 -0.563 5.937 1.095
C10 6.324 0.479 -1.367
C11 1.687 2.720 -0.082
H12 -5.562 1.749 -3.338
H13 -8.619 0.211 2.055
H14 -4.625 4.140 1.006
P15 -4.434 -1.774 2.265
H16 3.220 6.050 -1.834
C17 -3.766 0.382 -0.432
H18 4.854 -2.838 0.491
H19 -6.628 -5.759 1.887
H20 -4.523 -5.310 -0.656
H21 11.057 -3.332 -2.124
H22 -8.150 -1.521 4.896
H23 -6.747 1.477 4.548
H24 -2.194 -0.478 -1.466
O25 8.614 -0.434 -2.083
C26 9.169 -2.963 -1.419
H27 7.840 -4.274 -2.296
O28 -5.941 0.550 -2.030
H29 0.851 -0.848 1.651
C30 5.846 2.997 -2.001
C31 3.570 4.096 -1.345
H32 9.135 -3.221 0.628

SMILES: COc1ccc(/C=C\[C@H](O)P(C)C)cc1

atom x y z
H1 3.953 1.786 -2.462
C2 -1.647 0.000 -2.257
C3 4.820 -1.145 0.026
H4 2.939 -3.379 -3.380
O5 1.439 -2.578 -4.059
O6 5.227 -3.283 -0.678
H7 7.359 -1.290 2.459
H8 2.219 1.870 0.383
H9 -1.363 3.803 -0.756
C10 -2.682 1.324 2.107
H11 -6.591 0.700 2.812
C12 0.777 -0.694 -2.440
C13 -4.834 -0.376 2.857
H14 -3.004 -1.077 -3.340
O15 6.129 -0.063 1.895
C16 2.907 0.629 -1.100
H17 -4.466 2.697 -1.266
H18 -5.019 -1.920 1.506
C19 -2.583 2.150 -0.638
H20 -4.528 -1.116 4.745
O21 -1.055 1.961 3.592

SMILES: CC(=O)C/C=C(/O)CC(=O)O